Computed isomers (isolated molecules, 298.15 K):

C9H11N7O3S (±0.9 kcal/mol):

isomer: relative enthalpy (kcal/mol)
O/N=C/[C@H](C[C@H](NO)c1nccnn1)Sc1ncon1: 110.1
O/N=C(\c1nnns1)[C@H](COCn1ccnn1)[C@@H]1CO1: 107.2
NNc1cc(O)cc(/C=C\c2nnn[nH]2)c1S(N)(=O)=O: 35.9
CS(=O)(=O)c1nc(NN)c(NC(=O)c2cccnn2)[nH]1: 19.7
COc1nnc(C(=O)N(c2nnsn2)[C@H](C)C(C)=O)[nH]1: 8.7
N[C@H](c1ncncc1O)c1ncnn1/C=C/S(N)(=O)=O: 0.0

C7H9NO (±0.19 kcal/mol):

CC#CC/C=C\C(N)=O: 2.5
CC#CC/C=C/C(N)=O: 0.0

C8H13Cl (±0.19 kcal/mol):

C=C(/C=C\Cl)C(C)(C)C: 1.1
C=C(/C=C/Cl)C(C)(C)C: 0.0

C11H20 (±0.2 kcal/mol):

CC[C@]12CCCC[C@@H]1CCC2: 1.5
CC[C@]12CCCC[C@H]1CCC2: 0.0

C9H13ClO3 (±0.6 kcal/mol):

O=C(CCCl)OC(=O)CC1CCC1: 1.7
C=C[C@H](CCl)OC(=O)CCC(C)=O: 0.0

C9H17NOSi (±0.2 kcal/mol):

C=C(/C=C\[Si](C)(C)C)NC(C)=O: 3.6
C=C(/C=C/[Si](C)(C)C)NC(C)=O: 0.0

C12H9NO3 (±0.7 kcal/mol):

O=C(O[C@H]1CO1)c1cncc2ccccc12: 36.9
O=Cc1cccc2cnc(CC(=O)O)cc12: 0.3
O=C(O)CC(=O)c1ccc2ccncc2c1: 0.0

C11H12F3N5OS (±0.9 kcal/mol):

C[C@H]1S[C@H](F)CC[C@@H]1N(c1cnnc2onnc12)C(F)F: 10.7
CC[C@H](C)Oc1cnn(C(F)(F)F)c1/C=C/c1nnns1: 0.0